## Computed geometry and vibrations (gas phase, Å, at the energy minimum)

### COCC(=O)/C=C/[C@@H](O)OC, C7H12O4

23
COCC(=O)/C=C/[C@@H](O)OC
C 0.8087 0.9693 0.4730
H -0.7039 -3.8349 -2.7580
H 0.1856 3.5405 3.3373
O 2.3585 -0.3203 -1.4983
H 1.2279 -2.4716 -2.3186
C 1.1740 -0.5628 -1.3929
C 0.2889 0.1289 -0.4236
O -1.3189 1.2497 1.6091
O 0.7045 1.6421 2.6905
C 0.1788 2.5044 3.6861
H -0.7707 -0.0720 -0.4698
H -2.2945 -3.1448 -2.3639
H -1.2702 0.3091 1.8068
C 0.5610 -1.6034 -2.3099
C -1.3036 -2.9206 -2.7462
H -0.8396 2.2259 3.9532
O -0.7338 -1.9523 -1.8930
H 0.8250 2.4114 4.5527
H 0.5485 -1.1853 -3.3247
C -0.0044 1.7164 1.4863
H 1.8768 1.1463 0.4879
H -0.1121 2.7650 1.1846
H -1.3863 -2.5412 -3.7687

Frequencies (harmonic, cm-1): 24, 43, 71, 92, 95, 127, 141, 173, 222, 232, 260, 312, 327, 378, 426, 503, 558, 579, 634, 684, 846, 910, 960, 1007, 1020, 1025, 1025, 1128, 1149, 1153, 1186, 1188, 1196, 1226, 1240, 1260, 1290, 1305, 1334, 1378, 1398, 1440, 1476, 1479, 1496, 1498, 1502, 1518, 1522, 1691, 1755, 2987, 3002, 3008, 3018, 3038, 3061, 3098, 3148, 3156, 3188, 3221, 3799
Zero-point energy: 119.0 kcal/mol
Entropy at 298.15 K (vibrations below 60 cm^-1 counted as 60): 479.0 J/(mol K)
Rotational constants (GHz): 2.224, 0.433, 0.374

### COCC(=O)/C=C\[C@@H](O)OC, C7H12O4

23
COCC(=O)/C=C\[C@@H](O)OC
H 1.7867 -2.3569 -0.0958
H -2.3499 1.8534 0.2974
H 1.3306 -2.6614 -1.7818
H 0.0013 1.4933 2.9116
H -1.4832 2.3393 2.4190
C 2.6314 0.0176 -0.4775
H -0.0991 -0.2698 -2.5936
H -2.1760 -0.9148 0.5399
O -2.6427 -0.0728 0.6690
O 2.2615 -0.8963 -1.4983
C 1.4054 -1.8930 -1.0099
H 3.1948 -0.4953 0.3065
C -1.2744 0.7198 -1.1721
O -0.6796 -1.9239 0.1290
C -0.4779 -0.2746 -1.5799
C -0.9423 1.3896 2.3850
C 0.0015 -1.3850 -0.7251
H -1.5617 1.4734 -1.8935
C -1.7734 0.9260 0.2391
H -1.5468 0.6176 2.8576
H 3.2617 0.7697 -0.9411
O -0.6254 1.0442 1.0466
H 1.7574 0.4998 -0.0321

Frequencies (harmonic, cm-1): 41, 47, 88, 119, 126, 158, 190, 202, 222, 244, 306, 348, 386, 422, 507, 538, 579, 655, 710, 722, 770, 873, 921, 961, 990, 1018, 1038, 1111, 1138, 1143, 1186, 1189, 1212, 1221, 1230, 1237, 1308, 1353, 1369, 1399, 1436, 1469, 1475, 1490, 1496, 1504, 1510, 1519, 1522, 1681, 1740, 3007, 3017, 3026, 3036, 3074, 3087, 3102, 3151, 3152, 3173, 3192, 3625
Zero-point energy: 119.7 kcal/mol
Entropy at 298.15 K (vibrations below 60 cm^-1 counted as 60): 458.0 J/(mol K)
Rotational constants (GHz): 1.682, 0.740, 0.658

### FC/C=C(\OC(F)(F)F)C1CC1, C7H8F4O

20
FC/C=C(\OC(F)(F)F)C1CC1
C 0.1867 -0.0259 -0.4767
C 0.3109 1.2315 -0.8953
F -0.9529 3.1218 -1.4585
C 0.9913 -0.6973 0.5599
C -1.6271 -1.5513 -0.4596
H 1.4349 -1.6298 0.2390
H -0.3326 -0.0734 2.2262
C 0.5537 -0.6478 2.0061
H 0.6846 -1.5440 2.5917
F -1.0833 -2.6084 0.1444
H 2.7386 -0.2699 1.8390
H 1.6922 1.1829 1.5163
C 1.7677 0.1079 1.5601
H 0.0153 2.0551 -2.8487
F -2.5394 -1.9952 -1.3069
H -1.4276 1.2893 -2.1504
C -0.5420 1.8778 -1.9287
O -0.7353 -0.8307 -1.1678
H 1.0993 1.8338 -0.4685
F -2.2352 -0.8264 0.4783

Frequencies (harmonic, cm-1): 31, 55, 76, 90, 112, 147, 195, 242, 291, 362, 414, 435, 498, 526, 593, 619, 636, 735, 774, 811, 839, 860, 900, 947, 972, 1026, 1043, 1062, 1084, 1093, 1134, 1160, 1193, 1202, 1219, 1231, 1257, 1275, 1292, 1321, 1416, 1427, 1474, 1517, 1520, 1752, 3064, 3138, 3155, 3160, 3173, 3211, 3244, 3256
Zero-point energy: 91.9 kcal/mol
Entropy at 298.15 K (vibrations below 60 cm^-1 counted as 60): 452.6 J/(mol K)
Rotational constants (GHz): 1.040, 0.762, 0.508

### O[C@@H](F)C[C@@]1(Oc2cccnc2)SCC[C@@H]1OC(F)(F)F, C12H13F4NO3S

34
O[C@@H](F)C[C@@]1(Oc2cccnc2)SCC[C@@H]1OC(F)(F)F
C -2.1358 2.1114 -0.2867
O 0.0279 -2.2625 -2.4849
H 0.4788 0.0824 -2.5822
H -2.2212 0.5604 1.2252
F -3.7665 -2.0182 0.2633
C -1.6097 -0.2312 -0.6489
C 1.3373 1.6743 2.0274
H 2.6973 -1.0322 0.5245
N 3.7697 0.3636 1.5969
H -2.7275 2.4022 -1.1516
C -2.6915 -2.3268 -0.4734
F -2.3873 -3.5931 -0.2340
C 0.9512 -1.7403 -1.6026
C 2.6312 -0.1099 1.0879
C -0.1737 0.2915 -0.5436
S -0.3779 2.0845 -0.7915
H 2.5221 3.0682 3.1611
C 2.5182 2.1707 2.5598
F -3.0647 -2.2196 -1.7510
H -3.5373 0.4905 0.0455
C -2.4787 0.7021 0.1772
H 0.8631 -2.1836 -0.6110
H -1.8946 -0.2236 -1.7011
H -2.2773 2.8495 0.4980
H 4.6403 1.8528 2.7120
F 2.2319 -2.0455 -2.0475
C 0.8017 -0.2332 -1.5916
O 0.2463 -0.0585 0.7799
O -1.6251 -1.5812 -0.1663
C 1.4005 0.5157 1.2661
H 1.7797 0.2085 -1.4041
H -0.0179 -3.2140 -2.3621
C 3.7033 1.4882 2.3123
H 0.3862 2.1567 2.1967

Frequencies (harmonic, cm-1): 27, 28, 38, 54, 61, 75, 85, 112, 124, 146, 175, 193, 200, 240, 265, 285, 342, 367, 382, 414, 431, 440, 449, 479, 488, 514, 527, 559, 601, 619, 626, 656, 657, 695, 710, 722, 759, 820, 843, 858, 872, 901, 929, 938, 968, 972, 999, 1012, 1026, 1040, 1059, 1062, 1064, 1097, 1111, 1125, 1127, 1179, 1194, 1202, 1216, 1224, 1252, 1261, 1266, 1269, 1298, 1306, 1324, 1338, 1344, 1354, 1381, 1409, 1411, 1453, 1477, 1488, 1493, 1510, 1512, 1622, 1630, 3076, 3077, 3080, 3092, 3093, 3128, 3131, 3144, 3178, 3180, 3201, 3217, 3831
Zero-point energy: 157.5 kcal/mol
Entropy at 298.15 K (vibrations below 60 cm^-1 counted as 60): 602.3 J/(mol K)
Rotational constants (GHz): 0.428, 0.204, 0.174

### O[C@@H](F)C[C@@]1(Oc2cccnc2)SCC[C@H]1OC(F)(F)F, C12H13F4NO3S

34
O[C@@H](F)C[C@@]1(Oc2cccnc2)SCC[C@H]1OC(F)(F)F
H -1.5564 -1.8447 0.5365
O 2.7055 -0.6735 -0.0543
C 2.1822 2.1217 -0.2532
F -0.7105 -3.0011 1.9277
H -2.7273 0.4397 -1.9352
C 3.4668 -1.5452 -0.7216
H 2.7078 1.0689 -2.0823
C 1.8716 1.1588 -1.3933
H 1.1617 -0.9231 -1.4346
C -0.5591 -2.1381 0.8532
C 0.2602 -0.9654 1.3625
H -5.3195 1.8499 1.1886
H 0.9945 1.4889 -1.9461
O -0.6779 0.3290 -0.4978
C -1.8794 0.7469 0.0033
H -0.2438 -0.5683 2.2408
S 1.0657 1.6681 1.1147
C 1.5413 -0.1712 -0.7462
C 0.4737 0.1325 0.3223
F 3.8199 -1.1176 -1.9367
H -1.3725 1.1883 2.0634
F 2.8515 -2.7275 -0.9056
C -4.3508 1.5344 0.8255
H 1.2341 -1.3228 1.6948
C -2.9225 0.7518 -0.9192
C -4.1780 1.1516 -0.5015
H 3.2071 2.0097 0.0908
F 4.5605 -1.7653 -0.0185
H 2.0054 3.1570 -0.5296
H -5.0111 1.1638 -1.1889
H 0.9001 -3.0723 0.0245
O 0.0030 -2.8134 -0.2067
C -2.1438 1.1524 1.3102
N -3.3600 1.5363 1.7126

Frequencies (harmonic, cm-1): 21, 30, 49, 55, 70, 88, 106, 110, 138, 164, 180, 212, 221, 236, 275, 301, 308, 354, 361, 415, 422, 453, 478, 509, 519, 537, 554, 569, 585, 617, 629, 649, 661, 706, 719, 726, 752, 815, 824, 842, 879, 893, 911, 936, 950, 961, 995, 996, 1013, 1032, 1039, 1057, 1064, 1085, 1099, 1130, 1157, 1172, 1176, 1193, 1210, 1220, 1246, 1257, 1269, 1290, 1303, 1321, 1323, 1340, 1358, 1364, 1373, 1407, 1411, 1460, 1462, 1484, 1485, 1502, 1517, 1621, 1634, 3084, 3085, 3088, 3124, 3124, 3138, 3138, 3150, 3182, 3198, 3212, 3215, 3812
Zero-point energy: 157.8 kcal/mol
Entropy at 298.15 K (vibrations below 60 cm^-1 counted as 60): 594.3 J/(mol K)
Rotational constants (GHz): 0.499, 0.189, 0.163